## Calculated bond dissociation enthalpies (gas phase, 298.15 K, some bonds left out, machine-learned potential, ±2 kJ/mol)

### C#COCc1cn[nH]n1

| bond | radicals formed | bond dissociation enthalpy (kJ/mol) |
| --- | --- | --- |
| C-O | [C]#C + [O]Cc1cn[nH]n1 | 473 |
| C-O | C#C[O] + [CH2]c1cn[nH]n1 | 170 |
| C-C | C#CO[CH2] + [c]1cn[nH]n1 | 459 |
| C-H | [C]#COCc1cn[nH]n1 + hydrogen atom, [H] | 526 |
| C-H | C#CO[CH]c1cn[nH]n1 + hydrogen atom, [H] | 377 |
| C-H | C#COCc1[c]n[nH]n1 + hydrogen atom, [H] | 503 |
| N-H | C#COCC1=N[N]N=C1 + hydrogen atom, [H] | 463 |

### C#CON=CC1CCCCC1C(=O)Oc1cccnc1

| bond | radicals formed | bond dissociation enthalpy (kJ/mol) |
| --- | --- | --- |
| C-O | [C]#C + [O]N=CC1CCCCC1C(=O)Oc1cccnc1 | 377 |
| N-O | C#C[O] + [N]=CC1CCCCC1C(=O)Oc1cccnc1 | 71 |
| C-C | C#CON=CC1[CH]CCCC1 + O=[C]Oc1cccnc1 | 393 |
| C-O | C#CON=CC1CCCCC1[C]=O + [O]c1cccnc1 | 331 |
| C-O | C#CON=CC1CCCCC1C([O])=O + [c]1cccnc1 | 427 |
| C-H | [C]#CON=CC1CCCCC1C(=O)Oc1cccnc1 + hydrogen atom, [H] | 519 |
| C-H | C#CON=C[C]1CCCCC1C(=O)Oc1cccnc1 + hydrogen atom, [H] | 362 |
| C-H | C#CON=CC1[CH]CCCC1C(=O)Oc1cccnc1 + hydrogen atom, [H] | 417 |
| C-H | C#CON=CC1C[CH]CCC1C(=O)Oc1cccnc1 + hydrogen atom, [H] | 416 |
| C-H | C#CON=CC1CC[CH]CC1C(=O)Oc1cccnc1 + hydrogen atom, [H] | 416 |
| C-H | C#CON=CC1CCC[CH]C1C(=O)Oc1cccnc1 + hydrogen atom, [H] | 419 |
| C-H | C#CON=CC1CCCC[C]1C(=O)Oc1cccnc1 + hydrogen atom, [H] | 392 |
| C-H | C#CON=CC1CCCCC1C(=O)Oc1[c]ccnc1 + hydrogen atom, [H] | 476 |
| C-H | C#CON=CC1CCCCC1C(=O)Oc1c[c]cnc1 + hydrogen atom, [H] | 473 |
| C-H | C#CON=CC1CCCCC1C(=O)Oc1cc[c]nc1 + hydrogen atom, [H] | 451 |
| C-H | C#CON=CC1CCCCC1C(=O)Oc1[c]nccc1 + hydrogen atom, [H] | 452 |

### C#CON=Cn1ncc(C(C)(C)NC)c1S(N)(=O)=O

| bond | radicals formed | bond dissociation enthalpy (kJ/mol) |
| --- | --- | --- |
| C-O | [C]#C + CNC(C)(C)c1cnn(C=N[O])c1S(N)(=O)=O | 371 |
| N-O | C#C[O] + CNC(C)(C)c1cnn(C=[N])c1S(N)(=O)=O | 70 |
| C-C | C#CON=Cn1nc[c]c1S(N)(=O)=O + CN[C](C)C | 430 |
| C-C | C#CON=Cn1ncc([C](C)NC)c1S(N)(=O)=O + methyl radical, [CH3] | 299 |
| C-N | C#CON=Cn1ncc([C](C)C)c1S(N)(=O)=O + C[NH] | 303 |
| C-N | C#CON=Cn1ncc(C(C)(C)[NH])c1S(N)(=O)=O + methyl radical, [CH3] | 338 |
| C-S | C#CON=Cn1[c]c(C(C)(C)NC)cn1 + N[S](=O)=O | 357 |
| N-S | C#CON=Cn1ncc(C(C)(C)NC)c1[S](=O)=O + amino radical, [NH2] | 335 |
| C-H | [C]#CON=Cn1ncc(C(C)(C)NC)c1S(N)(=O)=O + hydrogen atom, [H] | 525 |
| C-H | C#CON=Cn1n[c]c(C(C)(C)NC)c1S(N)(=O)=O + hydrogen atom, [H] | 489 |
| C-H | C#CON=Cn1ncc(C([CH2])(C)NC)c1S(N)(=O)=O + hydrogen atom, [H] | 431 |
| N-H | C#CON=Cn1ncc(C(C)(C)[N]C)c1S(N)(=O)=O + hydrogen atom, [H] | 402 |
| C-H | C#CON=Cn1ncc(C(C)(C)N[CH2])c1S(N)(=O)=O + hydrogen atom, [H] | 377 |
| N-H | C#CON=Cn1ncc(C(C)(C)NC)c1S([NH])(=O)=O + hydrogen atom, [H] | 461 |

### C#CONC1CCCC1

| bond | radicals formed | bond dissociation enthalpy (kJ/mol) |
| --- | --- | --- |
| C-O | [C]#C + [O]NC1CCCC1 | 342 |
| N-O | C#C[O] + [NH]C1CCCC1 | 88 |
| C-N | C#CO[NH] + [CH]1CCCC1 | 309 |
| C-H | [C]#CONC1CCCC1 + hydrogen atom, [H] | 517 |
| N-H | C#CO[N]C1CCCC1 + hydrogen atom, [H] | 357 |
| C-H | C#CONC1[CH]CCC1 + hydrogen atom, [H] | 405 |
| C-H | C#CONC1C[CH]CC1 + hydrogen atom, [H] | 404 |

### C#COc1c(C)c([N+](=O)[O-])c(O)c(C)c1C(O)C=C

| bond | radicals formed | bond dissociation enthalpy (kJ/mol) |
| --- | --- | --- |
| C-O | [C]#C + C=CC(O)c1c(C)c(O)c([N+](=O)[O-])c(C)c1[O] | 347 |
| C-O | C#C[O] + C=CC(O)c1[c]c(C)c([N+](=O)[O-])c(O)c1C | 261 |
| C-C | C#COc1[c]c([N+](=O)[O-])c(O)c(C)c1C(O)C=C + methyl radical, [CH3] | 433 |
| C-O | C#COc1c(C)c([N+](=O)[O-])[c]c(C)c1C(O)C=C + hydroxyl radical, [OH] | 480 |
| C-C | C#COc1c(C(O)C=C)[c]c(O)c([N+](=O)[O-])c1C + methyl radical, [CH3] | 441 |
| C-C | C#COc1[c]c(C)c(O)c([N+](=O)[O-])c1C + C=C[CH]O | 340 |
| C-O | C#COc1c(C)c([N+](=O)[O-])c(O)c(C)c1[CH]C=C + hydroxyl radical, [OH] | 321 |
| C-C | C#COc1c(C)c([N+](=O)[O-])c(O)c(C)c1[CH]O + vinyl radical, [CH]=C | 339 |
| C-H | [C]#COc1c(C)c([N+](=O)[O-])c(O)c(C)c1C(O)C=C + hydrogen atom, [H] | 533 |
| C-H | C#COc1c([CH2])c([N+](=O)[O-])c(O)c(C)c1C(O)C=C + hydrogen atom, [H] | 377 |
| O-H | C#COc1c(C)c([N+](=O)[O-])c([O])c(C)c1C(O)C=C + hydrogen atom, [H] | 383 |
| C-H | C#COc1c(C)c([N+](=O)[O-])c(O)c([CH2])c1C(O)C=C + hydrogen atom, [H] | 377 |
| C-H | C#COc1c(C)c([N+](=O)[O-])c(O)c(C)c1[C](O)C=C + hydrogen atom, [H] | 329 |
| O-H | C#COc1c(C)c([N+](=O)[O-])c(O)c(C)c1C([O])C=C + hydrogen atom, [H] | 442 |
| C-H | C#COc1c(C)c([N+](=O)[O-])c(O)c(C)c1C(O)[C]=C + hydrogen atom, [H] | 456 |
| C-H | [CH]=CC(O)c1c(C)c(O)c([N+](=O)[O-])c(C)c1OC#C + hydrogen atom, [H] | 468 |

### C#COc1nnc(Cl)[nH]1

| bond | radicals formed | bond dissociation enthalpy (kJ/mol) |
| --- | --- | --- |
| C-O | [C]#C + [O]c1nnc(Cl)[nH]1 | 336 |
| C-O | C#C[O] + Clc1nn[c][nH]1 | 282 |
| C-Cl | C#COc1nn[c][nH]1 + chlorine atom, [Cl] | 415 |
| C-H | [C]#COc1nnc(Cl)[nH]1 + hydrogen atom, [H] | 539 |
| N-H | C#COC1=NN=C(Cl)[N]1 + hydrogen atom, [H] | 381 |